Calculated geometry and vibrations (isolated molecules, Å, at the energy minimum):

C#CN1CC[C@@H](Cc2ccccc2)C1, C13H15N:

29
C#CN1CC[C@@H](Cc2ccccc2)C1
H 3.974 -0.818 -0.500
H 1.998 -1.461 -2.291
C -3.735 0.943 0.743
C 2.310 -0.031 1.798
H 0.615 1.314 0.563
H 2.605 -1.807 0.017
H 0.321 -1.491 0.045
H -2.899 0.617 2.692
C 1.379 1.039 -0.161
H 0.416 0.704 -2.078
C 2.891 -0.838 -0.397
C -0.143 -0.903 -0.749
C -2.391 0.175 -1.104
H -0.382 -1.593 -1.561
C -2.760 0.496 1.627
H 2.163 -0.468 4.019
C -3.547 0.781 -0.626
H 1.809 1.951 -0.578
C -1.604 -0.110 1.145
C 2.168 -0.553 -1.715
C -1.406 -0.278 -0.225
H 2.756 0.133 -2.324
N 2.433 0.244 0.494
H -0.844 -0.454 1.837
H -2.254 0.044 -2.170
C 2.196 -0.292 2.974
C 0.869 0.126 -1.272
H -4.636 1.409 1.116
H -4.303 1.122 -1.320

Harmonic vibrations (cm^-1): 33, 37, 62, 88, 157, 185, 206, 262, 302, 344, 375, 394, 413, 503, 509, 552, 568, 596, 629, 661, 684, 714, 756, 800, 836, 860, 864, 877, 930, 934, 944, 990, 999, 1007, 1013, 1019, 1051, 1069, 1096, 1124, 1153, 1172, 1180, 1191, 1201, 1209, 1238, 1262, 1282, 1305, 1331, 1335, 1352, 1360, 1369, 1384, 1397, 1487, 1492, 1495, 1523, 1534, 1538, 1632, 1654, 2181, 3034, 3038, 3040, 3056, 3068, 3086, 3092, 3115, 3119, 3165, 3166, 3184, 3194, 3207, 3470
Zero-point energy: 650 kJ/mol
Entropy at 298.15 K (vibrations below 60 cm^-1 counted as 60): 466.2 J/(mol K)
Rotational constants (GHz): 1.276, 0.459, 0.366

C#C/C=C/C=C\C=C/C(C)(C)C, C12H16:

28
C#C/C=C/C=C\C=C/C(C)(C)C
H -0.260 -1.304 -1.032
H -0.639 1.028 2.247
C 0.969 -0.455 2.151
H -0.998 -0.487 3.066
H -1.038 2.341 -1.708
C -0.208 0.232 2.851
H 2.431 0.988 2.822
H 1.848 -1.090 4.028
C 2.089 0.555 1.881
H 0.663 -2.212 0.857
H 0.751 -2.277 3.314
C -2.500 -0.289 -6.036
H 2.937 0.067 1.402
C -1.247 0.500 -2.798
H 2.366 -2.045 2.635
H -2.792 -0.832 -6.900
H 0.125 0.665 3.796
C -0.865 1.273 -1.640
C 0.522 -1.136 0.872
C -2.169 0.323 -5.047
H 1.764 1.368 1.234
C -0.021 -0.605 -0.241
H -0.093 1.507 0.275
C -1.786 1.065 -3.898
C 1.517 -1.533 3.089
H -1.100 -0.572 -2.791
C -0.320 0.789 -0.500
H -1.944 2.137 -3.929

Harmonic vibrations (cm^-1): 24, 64, 74, 123, 127, 157, 202, 208, 240, 246, 280, 296, 329, 336, 381, 387, 412, 461, 512, 572, 586, 614, 655, 720, 750, 761, 808, 866, 912, 949, 949, 958, 963, 990, 1014, 1027, 1032, 1056, 1062, 1156, 1228, 1247, 1259, 1269, 1291, 1318, 1336, 1396, 1402, 1405, 1434, 1474, 1486, 1491, 1492, 1510, 1511, 1524, 1598, 1654, 1672, 2151, 3026, 3032, 3035, 3102, 3104, 3105, 3111, 3126, 3128, 3136, 3157, 3161, 3172, 3193, 3205, 3462
Zero-point energy: 632 kJ/mol
Entropy at 298.15 K (vibrations below 60 cm^-1 counted as 60): 486.3 J/(mol K)
Rotational constants (GHz): 2.941, 0.280, 0.271

C=C(C)[C@@H](CN)C[N+](=O)[O-], C6H12N2O2:

22
C=C(C)[C@@H](CN)C[N+](=O)[O-]
O 3.141 0.678 -1.631
H -1.279 -2.168 1.554
H 0.491 -1.523 -0.084
C 1.603 0.279 0.073
C 0.279 -0.452 -0.071
C -1.723 -1.203 1.302
N -0.671 1.333 -1.463
H 1.504 1.348 -0.070
H 0.204 1.662 1.717
H -2.395 -0.910 2.105
C -0.651 -0.174 1.087
H -1.274 -0.729 -1.535
H -1.422 1.575 -0.830
H -2.314 -1.353 0.398
C -0.391 -0.095 -1.406
C -0.559 0.911 1.860
H -1.257 1.070 2.671
O 2.727 -1.384 -1.109
H 2.079 0.050 1.023
H 0.293 -0.341 -2.220
H -0.954 1.607 -2.393
N 2.567 -0.179 -0.978

Harmonic vibrations (cm^-1): 22, 46, 66, 130, 158, 184, 214, 258, 263, 318, 376, 443, 484, 514, 612, 647, 719, 738, 820, 839, 901, 920, 946, 958, 996, 1012, 1039, 1068, 1119, 1142, 1198, 1239, 1256, 1318, 1330, 1364, 1404, 1415, 1423, 1425, 1457, 1477, 1489, 1503, 1525, 1610, 1653, 1700, 3004, 3032, 3062, 3077, 3092, 3100, 3131, 3150, 3187, 3237, 3518, 3609
Zero-point energy: 490 kJ/mol
Entropy at 298.15 K (vibrations below 60 cm^-1 counted as 60): 437.3 J/(mol K)
Rotational constants (GHz): 2.081, 0.830, 0.766

C=C[C@@H](Cc1ccccc1)N/C=C\OC(C)=O, C14H17NO2:

34
C=C[C@@H](Cc1ccccc1)N/C=C\OC(C)=O
H -3.173 1.121 0.197
C 0.669 1.817 -1.579
H -2.155 -0.051 -1.588
H -2.030 1.667 -1.940
O 0.049 -1.977 1.569
C 0.397 -0.565 -1.471
C -1.658 0.873 -1.289
H -0.558 0.269 1.193
C -1.287 -2.156 1.217
C 2.319 -2.562 1.528
C 2.600 0.380 -1.721
C -1.089 2.959 1.670
H 2.679 2.525 -1.806
C -2.080 1.194 0.166
H 3.016 -3.258 1.075
C -2.030 -1.067 1.016
C 2.044 1.655 -1.709
H -1.648 -3.168 1.168
H -0.809 2.232 2.420
H 0.245 2.812 -1.576
H 3.668 0.255 -1.830
H -0.240 -1.436 -1.379
H -3.081 -1.185 0.794
C 1.772 -0.731 -1.604
H 2.346 -2.654 2.611
H 2.190 -1.729 -1.623
H -0.863 3.997 1.865
C -0.173 0.709 -1.458
C -1.708 2.597 0.549
C 0.935 -2.852 1.034
O 0.622 -3.728 0.274
N -1.568 0.238 1.131
H 2.587 -1.539 1.271
H -1.988 3.356 -0.174

Harmonic vibrations (cm^-1): 26, 42, 44, 69, 74, 82, 93, 104, 131, 169, 206, 237, 251, 290, 330, 401, 411, 416, 449, 489, 532, 560, 590, 599, 628, 655, 670, 701, 714, 730, 750, 782, 813, 868, 888, 910, 934, 942, 948, 961, 992, 995, 1011, 1018, 1019, 1027, 1049, 1057, 1071, 1084, 1105, 1169, 1175, 1178, 1201, 1220, 1235, 1252, 1268, 1288, 1324, 1331, 1354, 1366, 1379, 1402, 1414, 1452, 1479, 1484, 1488, 1490, 1498, 1533, 1631, 1653, 1694, 1735, 1809, 3014, 3040, 3064, 3088, 3140, 3146, 3159, 3171, 3177, 3180, 3184, 3192, 3197, 3204, 3247, 3260, 3535
Zero-point energy: 744 kJ/mol
Entropy at 298.15 K (vibrations below 60 cm^-1 counted as 60): 554.5 J/(mol K)
Rotational constants (GHz): 0.580, 0.413, 0.296